**Conformers, computed (isolated molecules, atoms numbered as in the SMILES, hydrogens last, machine-learned potential, ±0.4 kJ/mol)**

Cc1ccc(C#CCC(N)=O)cc1

conformer: shape | ΔE (kJ/mol)
1: C7-C8-C9-N10 0°; C8-C9-N10-H21 -179° | 0.00
2: C7-C8-C9-N10 -4°; C8-C9-N10-H21 -180° | 0.07

Cc1ccc(C#CCCCl)cc1

conformer: shape; ΔE (kJ/mol)
1: C7-C8-C9-Cl10 180°; 0.00
2: C7-C8-C9-Cl10 66°; 3.52